## Starfish cut from silicon carbide, C10H26Si11, heated, 1.5 ps at each temperature, calculated

temperature (K)  bonds left from before heating  pieces  outcome
300              100%                            1       holds its shape
700              100%                            1       holds its shape
1100             100%                            1       holds its shape
1600             100%                            1       holds its shape
2200             100%                            1       holds its shape